Computed enthalpies of isomers (isolated molecules, 298.15 K):

**C12H11FN2O (±3 kJ/mol)**

{"isomer": "CC(=O)Nc1ccc(-c2ccc(F)cc2)[nH]1", "enthalpy_above_the_lowest_of_these_kj_per_mol": 0.0}
{"isomer": "COc1ccc(-c2nccc(CF)n2)cc1", "enthalpy_above_the_lowest_of_these_kj_per_mol": 90.1}

**C17H25NO2S2 (±1.3 kJ/mol)**

{"isomer": "C[C@@H]1CC[C@@]1(SC(C)(C)C)[C@@H](O)O/N=C/c1ccccc1S", "enthalpy_above_the_lowest_of_these_kj_per_mol": 0.0}
{"isomer": "C[C@@H]1CC[C@@]1(SC(C)(C)C)[C@@H](O)O/N=C\\c1ccccc1S", "enthalpy_above_the_lowest_of_these_kj_per_mol": 0.1}
{"isomer": "C[C@@H]1CC[C@@]1(SC(C)(C)C)[C@H](O)O/N=C/c1ccccc1S", "enthalpy_above_the_lowest_of_these_kj_per_mol": 9.0}
{"isomer": "C[C@@H]1CC[C@@]1(SC(C)(C)C)[C@H](O)O/N=C\\c1ccccc1S", "enthalpy_above_the_lowest_of_these_kj_per_mol": 12.3}

**C12H18BN7O3S (±1.4 kJ/mol)**

{"isomer": "N#C[C@@H](Nc1cnsc1N(/C=N/[C@H]1CCNC1)B(O)O)C(=O)CN", "enthalpy_above_the_lowest_of_these_kj_per_mol": 0.0}
{"isomer": "N#C[C@@H](Nc1cnsc1N(/C=N/[C@@H]1CCNC1)B(O)O)C(=O)CN", "enthalpy_above_the_lowest_of_these_kj_per_mol": 9.0}
{"isomer": "N#C[C@@H](Nc1cnsc1N(/C=N\\[C@@H]1CCNC1)B(O)O)C(=O)CN", "enthalpy_above_the_lowest_of_these_kj_per_mol": 54.4}
{"isomer": "N#C[C@@H](Nc1cnsc1N(/C=N\\[C@H]1CCNC1)B(O)O)C(=O)CN", "enthalpy_above_the_lowest_of_these_kj_per_mol": 59.6}

**C10H18F2N2O2 (±1.1 kJ/mol)**

{"isomer": "CN(C)[C@@H]1CC[C@@H](C(=O)O)[C@](F)(NCF)C1", "enthalpy_above_the_lowest_of_these_kj_per_mol": 0.0}
{"isomer": "CN(C)[C@@H]1CC[C@H](C(=O)O)[C@](F)(NCF)C1", "enthalpy_above_the_lowest_of_these_kj_per_mol": 3.3}
{"isomer": "CN(C)[C@@H]1CC[C@H](C(=O)O)[C@@](F)(NCF)C1", "enthalpy_above_the_lowest_of_these_kj_per_mol": 9.2}
{"isomer": "CN(C)[C@@H]1CC[C@@H](C(=O)O)[C@@](F)(NCF)C1", "enthalpy_above_the_lowest_of_these_kj_per_mol": 13.9}

**C6H9ClO2 (±1.7 kJ/mol)**

{"isomer": "C/C(O)=C/C(=O)CCCl", "enthalpy_above_the_lowest_of_these_kj_per_mol": 0.0}
{"isomer": "C=CC[C@@H](CCl)C(=O)O", "enthalpy_above_the_lowest_of_these_kj_per_mol": 9.2}

**C11H17NO (±1 kJ/mol)**

{"isomer": "C=C[C@@H](C[C@H](C=C)C(N)=O)C(=C)C", "enthalpy_above_the_lowest_of_these_kj_per_mol": 0.0}
{"isomer": "C=C[C@H](C[C@H](C=C)C(=C)C)C(N)=O", "enthalpy_above_the_lowest_of_these_kj_per_mol": 0.6}

**C14H29N5OS (±1.3 kJ/mol)**

{"isomer": "CN(CN)[C@@H]1CCCSC[C@@H]1C[C@@H]1C[C@H](/C=N\\O)NCN1", "enthalpy_above_the_lowest_of_these_kj_per_mol": 0.0}
{"isomer": "CN(CN)[C@@H]1CCCSC[C@@H]1C[C@@H]1C[C@@H](/C=N\\O)NCN1", "enthalpy_above_the_lowest_of_these_kj_per_mol": 5.3}
{"isomer": "CN(CN)[C@@H]1CCCSC[C@@H]1C[C@@H]1C[C@@H](/C=N/O)NCN1", "enthalpy_above_the_lowest_of_these_kj_per_mol": 5.4}
{"isomer": "CN(CN)[C@@H]1CCCSC[C@@H]1C[C@@H]1C[C@H](/C=N/O)NCN1", "enthalpy_above_the_lowest_of_these_kj_per_mol": 10.3}

**C14H18N2O4 (±1.3 kJ/mol)**

{"isomer": "O=C(C[C@@H]1CCC[C@H]([N+](=O)[O-])[C@H]1NO)c1ccccc1", "enthalpy_above_the_lowest_of_these_kj_per_mol": 0.0}
{"isomer": "O=C(C[C@@H]1CCC[C@@H]([N+](=O)[O-])[C@H]1NO)c1ccccc1", "enthalpy_above_the_lowest_of_these_kj_per_mol": 23.6}
{"isomer": "O=C(C[C@@H]1CCC[C@H]([N+](=O)[O-])[C@@H]1NO)c1ccccc1", "enthalpy_above_the_lowest_of_these_kj_per_mol": 27.0}
{"isomer": "O=C(C[C@@H]1CCC[C@@H]([N+](=O)[O-])[C@@H]1NO)c1ccccc1", "enthalpy_above_the_lowest_of_these_kj_per_mol": 29.4}